# Bonds broken and formed (calculated, gas phase, 298.15 K, bond dissociation enthalpies in kcal/mol, machine-learned potential, ±0.6 kcal/mol)

OCC1CCC(C(F)(F)F)C1 + CCl → CC(F)(F)F + OCC1CCC(Cl)C1: ΔH -4.3 kcal/mol
  broken: C-C in OCC1CCC(C(F)(F)F)C1 99.0, C-Cl in CCl 83.6
  formed: C-C in CC(F)(F)F 102.9, C-Cl in OCC1CCC(Cl)C1 84.0